Enthalpies of isomers of C10H10BF3O2 (calculated, gas phase, 298.15 K, from a machine-learned potential, ±1.1 kJ/mol)

isomer,relative enthalpy (kJ/mol)
OB(O)C/C=C/c1ccc(C(F)(F)F)cc1,0.0
OB(O)C/C=C\c1ccc(C(F)(F)F)cc1,6.3